**Geometry, computed (isolated molecules, Å, at the energy minimum)**

C/C=C/C=C\C=C\c1ccco1, C11H12O

Rotational constants (GHz): 2.368, 0.317, 0.280

24
C/C=C/C=C\C=C\c1ccco1
O -2.0274 1.7856 0.8286
C 0.4724 0.7532 -0.1099
H -3.9612 2.0276 1.5196
H -3.3708 4.6927 1.4881
C -1.3881 3.9229 0.7450
H -0.7790 4.7958 0.5901
H -0.2907 -4.3614 -0.2004
C 0.2362 2.0706 0.0548
C -2.7363 3.8697 1.2130
C -1.0009 2.6323 0.5253
H -0.3189 0.0543 0.1268
H 3.0442 -1.2861 -1.1467
C 2.0501 -1.0538 -0.7822
H 1.1384 -5.3315 0.1712
H 1.0126 2.7902 -0.1752
H 2.5701 -3.6354 -1.1375
C -3.0681 2.5558 1.2427
C 1.5629 -3.4561 -0.7738
C 0.6956 -4.6516 -0.5580
C 1.7366 0.2470 -0.5876
C 1.1803 -2.1893 -0.5534
H 0.1753 -2.0068 -0.1905
H 2.4949 0.9901 -0.8065
H 0.5720 -5.2159 -1.4834

CC/C=C/C=C/C=C/Br, C8H11Br

Rotational constants (GHz): 10.078, 0.201, 0.200

20
CC/C=C/C=C/C=C/Br
H 2.3754 2.2273 3.5073
C 1.2260 0.8621 0.5534
H 0.6300 -1.0968 -1.1918
C 2.1534 1.4185 2.8129
H -0.8598 1.0700 0.4682
H 0.5693 2.4645 1.7804
C -1.6834 -1.9601 -2.2287
C 1.5009 1.9509 1.5387
C 0.0065 0.5210 0.1113
H 1.4972 0.7079 3.3133
H -0.8204 -2.5037 -2.5941
Br -3.1972 -3.6820 -3.8904
C -2.9040 -2.2944 -2.6588
H 2.1633 2.6911 1.0828
H 3.0879 0.9060 2.5849
H 2.0850 0.3017 0.1932
H -2.3265 -0.3447 -0.9263
H -3.8100 -1.8012 -2.3415
C -1.4584 -0.8899 -1.2821
C -0.2352 -0.5483 -0.8327

CC/C=C/C=C\C=C/Br, C8H11Br

Rotational constants (GHz): 6.158, 0.250, 0.245

20
CC/C=C/C=C\C=C/Br
H 2.4636 -0.5207 -0.4154
H -3.3450 2.2976 0.3044
C 3.7216 -1.9285 0.3807
H 0.5466 0.3388 -0.6984
H -0.7727 -1.7519 1.1871
C -1.4972 0.3381 -0.2686
C -0.2527 -0.1489 -0.1522
H -0.9982 1.8880 -1.6307
C 2.5059 -1.3900 0.2288
H -2.2980 -0.1478 0.2828
Br 4.0779 -3.4409 1.4443
C 1.2826 -1.8590 0.8398
H -2.7742 3.4880 -0.8635
C 0.0646 -1.3008 0.6673
C -1.8750 1.5257 -1.0919
H -1.7421 3.0050 0.4853
H 1.3654 -2.7245 1.4831
H 4.6049 -1.5385 -0.0973
C -2.4695 2.6475 -0.2421
H -2.6086 1.2229 -1.8435

CC/C=C/C=C/C=C/C#N, C9H11N

Rotational constants (GHz): 9.833, 0.303, 0.300

21
CC/C=C/C=C/C=C/C#N
C -0.6622 -0.1412 0.2984
C 1.5614 0.8488 0.6267
H 4.5532 2.2231 -0.4032
H 3.1454 3.0726 0.2309
N -6.2501 -2.0675 -0.1799
C 3.4701 2.1796 -0.3027
H 3.0320 2.2078 -1.2992
H -1.1068 0.6545 0.8880
H -3.3272 -0.3195 0.5656
C 3.0414 0.9150 0.4396
C -2.8878 -1.1179 -0.0206
H -3.2880 -2.8836 -1.1229
H 3.3774 0.0298 -0.1020
C -3.6900 -2.0711 -0.5334
H 1.2133 -0.9052 -0.4726
H -1.0242 -1.8989 -0.8040
C -1.4606 -1.0998 -0.2144
H 1.1046 1.6467 1.2063
C -5.1008 -2.0618 -0.3322
H 3.5282 0.8945 1.4179
C 0.7706 -0.1059 0.1136

CC/C=C/C=C/C=C\C#N, C9H11N

Rotational constants (GHz): 4.196, 0.374, 0.352

21
CC/C=C/C=C/C=C\C#N
H -1.9410 0.1152 -4.5711
C -1.1270 0.1113 -3.8481
N -0.3132 1.7766 5.0130
C -0.4513 -0.2573 -0.3703
C 1.7267 0.1154 2.7142
C -0.3871 -0.7504 -1.6165
C 1.7407 0.5972 3.9736
H -2.3890 -0.2786 -2.1371
H -1.7557 -1.7185 -2.9156
H 1.5686 -0.7785 0.2143
H -0.3030 0.6604 2.1718
H -0.2467 -0.3076 -4.3352
H 2.6261 -0.3643 2.3478
H 2.6163 0.5087 4.5979
C -1.5012 -0.7009 -2.6093
C 0.6530 -0.3082 0.5600
H 0.5441 -1.2026 -1.9481
H -0.9022 1.1423 -3.5790
C 0.6074 1.2472 4.5481
H -1.3703 0.2046 -0.0242
C 0.6049 0.1879 1.8137

CC/C=C/C=C/C=C/C(=O)O, C9H12O2

Rotational constants (GHz): 5.944, 0.246, 0.241

23
CC/C=C/C=C/C=C/C(=O)O
H -0.5066 3.7913 0.8932
O 3.2118 -5.0781 -0.5537
H 2.9563 -2.7309 0.2229
C 1.0581 -2.2164 -0.5840
H -2.0784 1.6682 -0.6929
H -2.7426 4.6657 1.6177
C -1.2558 2.0793 -0.1134
O 1.2122 -4.9067 -1.5537
C -2.6242 3.6326 1.2950
H -2.5146 3.0071 2.1797
C 2.0958 -3.0385 -0.3539
H 1.8114 -0.4846 0.4845
C -0.1938 1.2975 0.1336
C -0.0815 -0.0636 -0.3396
H -0.9096 -0.4548 -0.9224
H -1.5354 4.1489 -0.4831
H 0.6342 1.6909 0.7150
H 3.1213 -5.9560 -0.9438
H 0.2297 -2.5975 -1.1712
C -1.4147 3.4818 0.3741
C 2.0880 -4.4063 -0.8914
H -3.5396 3.3324 0.7854
C 0.9780 -0.8625 -0.0980